## Calculated reaction enthalpies from bond strengths (isolated molecules, 298.15 K, bond dissociation enthalpies in kJ/mol, ±2 kJ/mol)

CC(=O)COC(=O)C(N)C(C)(C)C + O -> CC(=O)O + COC(=O)C(N)C(C)(C)C
Broken: C-C in CC(=O)COC(=O)C(N)C(C)(C)C 342.7, O-H in O 496.4
Formed: C-O in CC(=O)O 457.5, C-H in COC(=O)C(N)C(C)(C)C 415.6
ΔH = 839.1 - 873.1 = -34.0 kJ/mol

CC(C)(C)C1CCSC1 + [H][H] -> CC(C)C + C1CCSC1
Broken: C-C in CC(C)(C)C1CCSC1 349.1, H-H in [H][H] 435.4
Formed: C-H in CC(C)C 404.9, C-H in C1CCSC1 411.6
ΔH = 784.5 - 816.5 = -32.0 kJ/mol